Electron affinities of radicals (calculated, gas phase, 298.15 K, from a machine-learned potential, ±0.5 kcal/mol)

radical: anion, electron affinity (kcal/mol)
- [NH]C(=O)CC(=O)NC[N+](=O)[O-]: [NH-]C(=O)CC(=O)NC[N+](=O)[O-], 88.3
- NC(=O)[CH]C(=O)NC[N+](=O)[O-]: NC(=O)[CH-]C(=O)NC[N+](=O)[O-], 68.8
- NC(=O)CC(=O)[N]C[N+](=O)[O-]: NC(=O)CC(=O)[N-]C[N+](=O)[O-], 93.4